**Electron affinities of radicals (computed, gas phase, 298.15 K, machine-learned potential, ±0.5 kcal/mol)**

| radical | anion | electron affinity (kcal/mol) |
| --- | --- | --- |
| [CH2]S(=O)(=O)c1ncccc1C#N | [CH2-]S(=O)(=O)c1ncccc1C#N | 63.7 |
| [CH2]S(=O)(=O)c1ncccc1C(N)=O | [CH2-]S(=O)(=O)c1ncccc1C(N)=O | 64.0 |
| CS(=O)(=O)c1ncccc1C([NH])=O | CS(=O)(=O)c1ncccc1C([NH-])=O | 80.9 |
| [CH2]C(=O)c1ncccc1SC | [CH2-]C(=O)c1ncccc1SC | 50.9 |
| CSc1cccnc1C[O] | CSc1cccnc1C[O-] | 53.1 |
| CSc1ncccc1[N]C(C)=O | CSc1ncccc1[N-]C(C)=O | 66.9 |
| [CH2]C(=O)Nc1cccnc1SC | [CH2-]C(=O)Nc1cccnc1SC | 48.1 |